Interaction energies (calculated, gas phase, molecules kept rigid in the shapes that they have in contact, zero with the same shapes far apart, machine-learned potential, ±0.1 kcal/mol)

N=C=NCO and CC#N, H···N:

| distance (Å) | energy (kcal/mol) |
| --- | --- |
| 1.61 | -4.9 |
| 1.81 | -9.2 |
| 2.01 | -10.2 |
| 2.21 | -9.7 |
| 2.41 | -8.5 |
| 2.71 | -6.7 |
| 3.01 | -5.1 |
| 3.51 | -3.2 |
| 4.01 | -2.1 |
| 5.01 | -0.9 |
| 6.01 | -0.5 |
| 8.01 | -0.2 |

OCCCCO and COC=O, H···O:

| distance (Å) | energy (kcal/mol) |
| --- | --- |
| 1.59 | -3.2 |
| 1.79 | -6.7 |
| 1.99 | -7.4 |
| 2.19 | -7.0 |
| 2.39 | -6.2 |
| 2.69 | -4.9 |
| 2.99 | -3.7 |
| 3.49 | -2.3 |
| 3.99 | -1.4 |
| 4.99 | -0.5 |
| 5.99 | -0.1 |
| 7.99 | 0.0 |

C[C@@H](CN)N=O and CCO, N···H:

| distance (Å) | energy (kcal/mol) |
| --- | --- |
| 1.58 | -2.3 |
| 1.78 | -6.1 |
| 1.98 | -6.9 |
| 2.18 | -6.5 |
| 2.38 | -5.6 |
| 2.68 | -4.2 |
| 2.98 | -3.1 |
| 3.48 | -1.8 |
| 3.98 | -1.1 |
| 4.98 | -0.5 |
| 5.98 | -0.2 |
| 7.98 | -0.1 |

O=C[O-] and c1ccc2[nH]ccc2c1, O···H:

| distance (Å) | energy (kcal/mol) |
| --- | --- |
| 1.25 | -17.8 |
| 1.45 | -28.1 |
| 1.65 | -30.3 |
| 1.85 | -29.1 |
| 2.05 | -26.5 |
| 2.35 | -22.3 |
| 2.65 | -18.6 |
| 3.15 | -13.8 |
| 3.65 | -10.5 |
| 4.65 | -6.6 |
| 5.65 | -4.3 |
| 7.65 | -2.3 |

O=C(O)CN[SiH3] and C1CO1, H···O:

| distance (Å) | energy (kcal/mol) |
| --- | --- |
| 1.31 | -2.2 |
| 1.51 | -10.1 |
| 1.71 | -11.8 |
| 1.91 | -11.0 |
| 2.11 | -9.4 |
| 2.41 | -6.9 |
| 2.71 | -5.0 |
| 3.21 | -2.9 |
| 3.71 | -1.8 |
| 4.71 | -0.8 |
| 5.71 | -0.4 |
| 7.71 | -0.1 |

NCCO[SiH3] and ClC(Cl)Cl, C···Cl:

| distance (Å) | energy (kcal/mol) |
| --- | --- |
| 3.39 | -3.2 |
| 3.59 | -5.9 |
| 3.79 | -6.6 |
| 3.99 | -6.2 |
| 4.19 | -5.5 |
| 4.49 | -4.2 |
| 4.79 | -3.2 |
| 5.29 | -1.9 |
| 5.79 | -1.2 |
| 6.79 | -0.5 |
| 7.79 | -0.3 |
| 9.79 | -0.1 |